Enthalpies of isomers of C13H14O2 (calculated, gas phase, 298.15 K, machine-learned potential, ±0.011 eV):

isomer: relative enthalpy (eV)
C=C(CO/C=C\C=O)Cc1ccccc1: 0.121
C=C(CO/C=C/C=O)Cc1ccccc1: 0.000